# Calculated electron affinities of radicals (gas phase, 298.15 K, ±2 kJ/mol)

radical: anion, electron affinity (kJ/mol)
O=C[CH]C=CCC1CC1: O=C[CH-]C=CCC1CC1, 166.7
O=C[CH]C=CCS: O=C[CH-]C=CCS, 202.8
O=C[CH]C=CCC=O: O=C[CH-]C=CCC=O, 209.1
O=C[CH]C=CCC(F)(F)F: O=C[CH-]C=CCC(F)(F)F, 211.3
O=CCC=CC[S]: O=CCC=CC[S-], 227.0
O=C[CH]C=CC[N+](=O)[O-]: O=C[CH-]C=CC[N+](=O)[O-], 236.1
[O]CCC=CC[N+](=O)[O-]: O=[N+]([O-])CC=CCC[O-], 239.9
[O]S(=O)(=O)OCC=CCO: O=S(=O)([O-])OCC=CCO, 486.6